Tautomeric equilibria (calculated, isolated molecules, 298.15 K, machine-learned potential, ±0.3 kcal/mol)

tautomer A: tautomer B, ΔH (A to B) (kcal/mol), ΔG (A to B) (kcal/mol)
S=C1CC=C(S)S1: Sc1ccc(S)s1, -9.0, -9.5
S=C1CCC(=S)S1: Sc1ccc(S)s1, -4.1, -5.6